Enthalpies of homolysis, calculated (isolated molecules, 298.15 K, from a machine-learned potential, ±0.6 kcal/mol):

**CC(C)c1cccc(S(=O)(=O)NCS(C)(=O)=O)c1**

| bond | radicals formed | enthalpy of homolysis (kcal/mol) |
| --- | --- | --- |
| C-S | [CH2]NS(=O)(=O)c1cccc(C(C)C)c1 + C[S](=O)=O | 66.4 |
| C-S | CC(C)c1cccc(S(=O)(=O)NC[S](=O)=O)c1 + [CH3] | 69.8 |
| N-S | CC(C)c1cccc([S](=O)=O)c1 + CS(=O)(=O)C[NH] | 74.1 |
| C-C | [CH3] + C[CH]c1cccc(S(=O)(=O)NCS(C)(=O)=O)c1 | 76.8 |
| C-H | C[C](C)c1cccc(S(=O)(=O)NCS(C)(=O)=O)c1 + [H] | 86.7 |
| C-S | CC(C)c1c[c]ccc1 + CS(=O)(=O)CN[S](=O)=O | 87.2 |
| C-H | CC(C)c1cccc(S(=O)(=O)N[CH]S(C)(=O)=O)c1 + [H] | 92.9 |
| C-N | CC(C)c1cccc(S([NH])(=O)=O)c1 + [CH2]S(C)(=O)=O | 93.8 |
| C-H | [CH2]C(C)c1cccc(S(=O)(=O)NCS(C)(=O)=O)c1 + [H] | 101.7 |
| C-C | C[CH]C + CS(=O)(=O)CNS(=O)(=O)c1c[c]ccc1 | 102.1 |
| N-H | CC(C)c1cccc(S(=O)(=O)[N]CS(C)(=O)=O)c1 + [H] | 103.9 |
| C-H | [CH2]S(=O)(=O)CNS(=O)(=O)c1cccc(C(C)C)c1 + [H] | 104.1 |
| C-H | CC(C)c1[c]ccc(S(=O)(=O)NCS(C)(=O)=O)c1 + [H] | 112.5 |
| C-H | CC(C)c1c[c]cc(S(=O)(=O)NCS(C)(=O)=O)c1 + [H] | 113.1 |
| C-H | CC(C)c1[c]c(S(=O)(=O)NCS(C)(=O)=O)ccc1 + [H] | 114.2 |
| C-H | CC(C)c1cc[c]c(S(=O)(=O)NCS(C)(=O)=O)c1 + [H] | 114.5 |

**CCCNS(=O)(=O)c1cccc(Br)c1**

| bond | radicals formed | enthalpy of homolysis (kcal/mol) |
| --- | --- | --- |
| N-S | CCC[NH] + O=[S](=O)c1cccc(Br)c1 | 75.0 |
| C-Br | CCCNS(=O)(=O)c1c[c]ccc1 + [Br] | 81.7 |
| C-S | CCCN[S](=O)=O + Brc1c[c]ccc1 | 84.4 |
| C-C | [CH2]C + [CH2]NS(=O)(=O)c1cccc(Br)c1 | 85.0 |
| C-C | [CH3] + [CH2]CNS(=O)(=O)c1cccc(Br)c1 | 90.3 |
| C-N | [CH2]CC + [NH]S(=O)(=O)c1cccc(Br)c1 | 90.4 |
| C-H | CC[CH]NS(=O)(=O)c1cccc(Br)c1 + [H] | 94.4 |
| C-H | C[CH]CNS(=O)(=O)c1cccc(Br)c1 + [H] | 99.2 |
| C-H | [CH2]CCNS(=O)(=O)c1cccc(Br)c1 + [H] | 101.8 |
| N-H | CCC[N]S(=O)(=O)c1cccc(Br)c1 + [H] | 102.8 |
| C-H | CCCNS(=O)(=O)c1c[c]cc(Br)c1 + [H] | 113.2 |
| C-H | CCCNS(=O)(=O)c1cc[c]c(Br)c1 + [H] | 114.4 |
| C-H | CCCNS(=O)(=O)c1[c]ccc(Br)c1 + [H] | 115.0 |
| C-H | CCCNS(=O)(=O)c1[c]c(Br)ccc1 + [H] | 115.4 |

**CCCNS(=O)(=O)c1cccc(C#N)c1**

| bond | radicals formed | enthalpy of homolysis (kcal/mol) |
| --- | --- | --- |
| N-S | CCC[NH] + N#Cc1cccc([S](=O)=O)c1 | 75.5 |
| C-S | CCCN[S](=O)=O + N#Cc1c[c]ccc1 | 84.1 |
| C-C | [CH2]C + [CH2]NS(=O)(=O)c1cccc(C#N)c1 | 85.1 |
| C-C | [CH3] + [CH2]CNS(=O)(=O)c1cccc(C#N)c1 | 90.4 |
| C-N | [CH2]CC + N#Cc1cccc(S([NH])(=O)=O)c1 | 90.7 |
| C-H | CC[CH]NS(=O)(=O)c1cccc(C#N)c1 + [H] | 94.7 |
| C-H | C[CH]CNS(=O)(=O)c1cccc(C#N)c1 + [H] | 99.3 |
| N-H | CCC[N]S(=O)(=O)c1cccc(C#N)c1 + [H] | 100.8 |
| C-H | [CH2]CCNS(=O)(=O)c1cccc(C#N)c1 + [H] | 102.0 |
| C-H | CCCNS(=O)(=O)c1c[c]cc(C#N)c1 + [H] | 113.8 |
| C-H | CCCNS(=O)(=O)c1[c]ccc(C#N)c1 + [H] | 114.8 |
| C-H | CCCNS(=O)(=O)c1cc[c]c(C#N)c1 + [H] | 114.9 |
| C-H | CCCNS(=O)(=O)c1[c]c(C#N)ccc1 + [H] | 115.9 |
| C-C | CCCNS(=O)(=O)c1c[c]ccc1 + [C]#N | 132.4 |

**CCCNS(=O)(=O)c1cccc(C(=O)OC)c1**

| bond | radicals formed | enthalpy of homolysis (kcal/mol) |
| --- | --- | --- |
| N-S | CCC[NH] + COC(=O)c1cccc([S](=O)=O)c1 | 74.8 |
| C-S | CCCN[S](=O)=O + COC(=O)c1c[c]ccc1 | 84.9 |
| C-C | [CH2]C + [CH2]NS(=O)(=O)c1cccc(C(=O)OC)c1 | 84.9 |
| C-O | CCCNS(=O)(=O)c1cccc(C([O])=O)c1 + [CH3] | 88.7 |
| C-N | [CH2]CC + COC(=O)c1cccc(S([NH])(=O)=O)c1 | 90.2 |
| C-C | [CH3] + [CH2]CNS(=O)(=O)c1cccc(C(=O)OC)c1 | 90.3 |
| C-H | CC[CH]NS(=O)(=O)c1cccc(C(=O)OC)c1 + [H] | 94.9 |
| C-H | C[CH]CNS(=O)(=O)c1cccc(C(=O)OC)c1 + [H] | 99.2 |
| C-H | [CH2]OC(=O)c1cccc(S(=O)(=O)NCCC)c1 + [H] | 99.4 |
| C-H | [CH2]CCNS(=O)(=O)c1cccc(C(=O)OC)c1 + [H] | 101.3 |
| C-O | CCCNS(=O)(=O)c1cccc([C]=O)c1 + C[O] | 101.5 |
| N-H | CCC[N]S(=O)(=O)c1cccc(C(=O)OC)c1 + [H] | 102.7 |
| C-C | CCCNS(=O)(=O)c1c[c]ccc1 + CO[C]=O | 107.7 |
| C-H | CCCNS(=O)(=O)c1c[c]cc(C(=O)OC)c1 + [H] | 113.4 |
| C-H | CCCNS(=O)(=O)c1cc[c]c(C(=O)OC)c1 + [H] | 114.4 |
| C-H | CCCNS(=O)(=O)c1[c]ccc(C(=O)OC)c1 + [H] | 114.5 |
| C-H | CCCNS(=O)(=O)c1[c]c(C(=O)OC)ccc1 + [H] | 115.1 |

**CCCNS(=O)(=O)c1cccc(C(C)(C)C)c1**

| bond | radicals formed | enthalpy of homolysis (kcal/mol) |
| --- | --- | --- |
| N-S | CCC[NH] + CC(C)(C)c1cccc([S](=O)=O)c1 | 74.3 |
| C-C | CCCNS(=O)(=O)c1cccc([C](C)C)c1 + [CH3] | 76.0 |
| C-C | [CH2]C + [CH2]NS(=O)(=O)c1cccc(C(C)(C)C)c1 | 84.9 |
| C-S | CCCN[S](=O)=O + CC(C)(C)c1c[c]ccc1 | 85.7 |
| C-N | [CH2]CC + CC(C)(C)c1cccc(S([NH])(=O)=O)c1 | 90.0 |
| C-C | [CH3] + [CH2]CNS(=O)(=O)c1cccc(C(C)(C)C)c1 | 90.2 |
| C-H | CC[CH]NS(=O)(=O)c1cccc(C(C)(C)C)c1 + [H] | 94.8 |
| C-H | C[CH]CNS(=O)(=O)c1cccc(C(C)(C)C)c1 + [H] | 99.2 |
| C-C | CCCNS(=O)(=O)c1c[c]ccc1 + C[C](C)C | 99.6 |
| C-H | [CH2]CCNS(=O)(=O)c1cccc(C(C)(C)C)c1 + [H] | 101.9 |
| N-H | CCC[N]S(=O)(=O)c1cccc(C(C)(C)C)c1 + [H] | 102.2 |
| C-H | [CH2]C(C)(C)c1cccc(S(=O)(=O)NCCC)c1 + [H] | 102.6 |
| C-H | CCCNS(=O)(=O)c1cc[c]c(C(C)(C)C)c1 + [H] | 111.7 |
| C-H | CCCNS(=O)(=O)c1c[c]cc(C(C)(C)C)c1 + [H] | 112.8 |
| C-H | CCCNS(=O)(=O)c1[c]c(C(C)(C)C)ccc1 + [H] | 112.8 |
| C-H | CCCNS(=O)(=O)c1[c]ccc(C(C)(C)C)c1 + [H] | 114.6 |

**CCCNS(=O)(=O)c1cccc(C(C)C)c1**

| bond | radicals formed | enthalpy of homolysis (kcal/mol) |
| --- | --- | --- |
| N-S | CCC[NH] + CC(C)c1cccc([S](=O)=O)c1 | 74.4 |
| C-C | C[CH]c1cccc(S(=O)(=O)NCCC)c1 + [CH3] | 76.9 |
| C-C | [CH2]C + [CH2]NS(=O)(=O)c1cccc(C(C)C)c1 | 84.9 |
| C-S | CCCN[S](=O)=O + CC(C)c1c[c]ccc1 | 85.7 |
| C-H | CCCNS(=O)(=O)c1cccc([C](C)C)c1 + [H] | 86.9 |
| C-C | [CH3] + [CH2]CNS(=O)(=O)c1cccc(C(C)C)c1 | 90.3 |
| C-N | [CH2]CC + CC(C)c1cccc(S([NH])(=O)=O)c1 | 92.3 |
| C-H | CC[CH]NS(=O)(=O)c1cccc(C(C)C)c1 + [H] | 94.5 |
| C-H | C[CH]CNS(=O)(=O)c1cccc(C(C)C)c1 + [H] | 99.2 |
| C-H | [CH2]CCNS(=O)(=O)c1cccc(C(C)C)c1 + [H] | 101.0 |
| C-H | [CH2]C(C)c1cccc(S(=O)(=O)NCCC)c1 + [H] | 101.8 |
| C-C | CCCNS(=O)(=O)c1c[c]ccc1 + C[CH]C | 101.9 |
| N-H | CCC[N]S(=O)(=O)c1cccc(C(C)C)c1 + [H] | 102.6 |
| C-H | CCCNS(=O)(=O)c1cc[c]c(C(C)C)c1 + [H] | 112.9 |
| C-H | CCCNS(=O)(=O)c1c[c]cc(C(C)C)c1 + [H] | 112.9 |
| C-H | CCCNS(=O)(=O)c1[c]c(C(C)C)ccc1 + [H] | 113.4 |
| C-H | CCCNS(=O)(=O)c1[c]ccc(C(C)C)c1 + [H] | 114.6 |

**CCCNS(=O)(=O)c1cccc(C(F)(F)F)c1**

| bond | radicals formed | enthalpy of homolysis (kcal/mol) |
| --- | --- | --- |
| N-S | CCC[NH] + O=[S](=O)c1cccc(C(F)(F)F)c1 | 75.2 |
| C-S | CCCN[S](=O)=O + FC(F)(F)c1c[c]ccc1 | 84.5 |
| C-C | [CH2]C + [CH2]NS(=O)(=O)c1cccc(C(F)(F)F)c1 | 85.0 |
| C-C | [CH3] + [CH2]CNS(=O)(=O)c1cccc(C(F)(F)F)c1 | 90.3 |
| C-N | [CH2]CC + [NH]S(=O)(=O)c1cccc(C(F)(F)F)c1 | 90.5 |
| C-H | CC[CH]NS(=O)(=O)c1cccc(C(F)(F)F)c1 + [H] | 94.7 |
| C-H | C[CH]CNS(=O)(=O)c1cccc(C(F)(F)F)c1 + [H] | 99.2 |
| N-H | CCC[N]S(=O)(=O)c1cccc(C(F)(F)F)c1 + [H] | 100.8 |
| C-H | [CH2]CCNS(=O)(=O)c1cccc(C(F)(F)F)c1 + [H] | 101.0 |
| C-C | CCCNS(=O)(=O)c1c[c]ccc1 + F[C](F)F | 109.7 |
| C-H | CCCNS(=O)(=O)c1c[c]cc(C(F)(F)F)c1 + [H] | 113.7 |
| C-H | CCCNS(=O)(=O)c1cc[c]c(C(F)(F)F)c1 + [H] | 114.6 |
| C-H | CCCNS(=O)(=O)c1[c]ccc(C(F)(F)F)c1 + [H] | 114.8 |
| C-H | CCCNS(=O)(=O)c1[c]c(C(F)(F)F)ccc1 + [H] | 115.5 |
| C-F | CCCNS(=O)(=O)c1cccc([C](F)F)c1 + [F] | 118.9 |

**CCCNS(=O)(=O)c1cccc(C)c1**

| bond | radicals formed | enthalpy of homolysis (kcal/mol) |
| --- | --- | --- |
| N-S | CCC[NH] + Cc1cccc([S](=O)=O)c1 | 74.2 |
| C-C | [CH2]C + [CH2]NS(=O)(=O)c1cccc(C)c1 | 84.8 |
| C-S | CCCN[S](=O)=O + Cc1c[c]ccc1 | 85.3 |
| C-N | [CH2]CC + Cc1cccc(S([NH])(=O)=O)c1 | 89.8 |
| C-C | [CH3] + [CH2]CNS(=O)(=O)c1cccc(C)c1 | 90.3 |
| C-H | [CH2]c1cccc(S(=O)(=O)NCCC)c1 + [H] | 90.6 |
| C-H | CC[CH]NS(=O)(=O)c1cccc(C)c1 + [H] | 94.2 |
| C-H | C[CH]CNS(=O)(=O)c1cccc(C)c1 + [H] | 99.2 |
| N-H | CCC[N]S(=O)(=O)c1cccc(C)c1 + [H] | 100.5 |
| C-H | [CH2]CCNS(=O)(=O)c1cccc(C)c1 + [H] | 101.8 |
| C-C | CCCNS(=O)(=O)c1c[c]ccc1 + [CH3] | 104.0 |
| C-H | CCCNS(=O)(=O)c1cc[c]c(C)c1 + [H] | 112.9 |
| C-H | CCCNS(=O)(=O)c1c[c]cc(C)c1 + [H] | 112.9 |
| C-H | CCCNS(=O)(=O)c1[c]c(C)ccc1 + [H] | 114.1 |
| C-H | CCCNS(=O)(=O)c1[c]ccc(C)c1 + [H] | 114.5 |